**Bond dissociation enthalpy by substituent, calculated (gas phase, 298.15 K, machine-learned potential, ±0.6 kcal/mol)**

substituent	molecule	product	bond dissociation enthalpy (kcal/mol)
dimethylamino	CN(C)c1ccc(C(=O)O)s1	CN(C)c1c[c]c(C(=O)O)s1 + [H]	116.1
amino	Nc1ccc(C(=O)O)s1	Nc1c[c]c(C(=O)O)s1 + [H]	116.3
tert-butyl	CC(C)(C)c1ccc(C(=O)O)s1	CC(C)(C)c1c[c]c(C(=O)O)s1 + [H]	116.4
acetoxy	CC(=O)Oc1ccc(C(=O)O)s1	CC(=O)Oc1c[c]c(C(=O)O)s1 + [H]	116.4
methylthio	CSc1ccc(C(=O)O)s1	CSc1c[c]c(C(=O)O)s1 + [H]	116.5
ethyl	CCc1ccc(C(=O)O)s1	CCc1c[c]c(C(=O)O)s1 + [H]	116.5
isopropyl	CC(C)c1ccc(C(=O)O)s1	CC(C)c1c[c]c(C(=O)O)s1 + [H]	116.5
bromo	O=C(O)c1ccc(Br)s1	O=C(O)c1[c]cc(Br)s1 + [H]	116.6
hydroxymethyl	O=C(O)c1ccc(CO)s1	O=C(O)c1[c]cc(CO)s1 + [H]	116.7
chloro	O=C(O)c1ccc(Cl)s1	O=C(O)c1[c]cc(Cl)s1 + [H]	116.7
formyl	O=Cc1ccc(C(=O)O)s1	O=Cc1c[c]c(C(=O)O)s1 + [H]	117.2
methylsulfonyl	CS(=O)(=O)c1ccc(C(=O)O)s1	CS(=O)(=O)c1c[c]c(C(=O)O)s1 + [H]	117.2

substituent	molecule	product	bond dissociation enthalpy (kcal/mol)
ethynyl	C#CCOC(=O)NCCc1ccccc1	C#C[CH2] + [O]C(=O)NCCc1ccccc1	74.5
carboxy	O=C(O)COC(=O)NCCc1ccccc1	[CH2]C(=O)O + [O]C(=O)NCCc1ccccc1	82.9
mercapto	O=C(NCCc1ccccc1)OCS	[O]C(=O)NCCc1ccccc1 + [CH2]S	84.2
carbamoyl	NC(=O)COC(=O)NCCc1ccccc1	[CH2]C(N)=O + [O]C(=O)NCCc1ccccc1	85.3
chloro	O=C(NCCc1ccccc1)OCCl	[O]C(=O)NCCc1ccccc1 + [CH2]Cl	86.8
amino	NCOC(=O)NCCc1ccccc1	[CH2]N + [O]C(=O)NCCc1ccccc1	87.0
trifluoromethyl	O=C(NCCc1ccccc1)OCC(F)(F)F	[O]C(=O)NCCc1ccccc1 + [CH2]C(F)(F)F	88.9
methoxy	COCOC(=O)NCCc1ccccc1	[CH2]OC + [O]C(=O)NCCc1ccccc1	89.0
ethyl	CCCOC(=O)NCCc1ccccc1	[CH2]CC + [O]C(=O)NCCc1ccccc1	89.8
nitro	O=C(NCCc1ccccc1)OC[N+](=O)[O-]	[O]C(=O)NCCc1ccccc1 + [CH2][N+](=O)[O-]	89.8
tert-butyl	CC(C)(C)COC(=O)NCCc1ccccc1	[CH2]C(C)(C)C + [O]C(=O)NCCc1ccccc1	90.9
acetoxy	CC(=O)OCOC(=O)NCCc1ccccc1	[CH2]OC(C)=O + [O]C(=O)NCCc1ccccc1	91.5

substituent	molecule	product	bond dissociation enthalpy (kcal/mol)
tert-butyl	CC(C)(C)c1cccc(C(=O)NCC2CC2)c1	CC(C)(C)c1cccc(C([NH])=O)c1 + [CH2]C1CC1	91.9
dimethylamino	CN(C)c1cccc(C(=O)NCC2CC2)c1	CN(C)c1cccc(C([NH])=O)c1 + [CH2]C1CC1	91.9
methoxy	COc1cccc(C(=O)NCC2CC2)c1	COc1cccc(C([NH])=O)c1 + [CH2]C1CC1	92.1
methylthio	CSc1cccc(C(=O)NCC2CC2)c1	CSc1cccc(C([NH])=O)c1 + [CH2]C1CC1	92.1
cyclopropyl	O=C(NCC1CC1)c1cccc(C2CC2)c1	[NH]C(=O)c1cccc(C2CC2)c1 + [CH2]C1CC1	92.1
mercapto	O=C(NCC1CC1)c1cccc(S)c1	[NH]C(=O)c1cccc(S)c1 + [CH2]C1CC1	92.3
fluoro	O=C(NCC1CC1)c1cccc(F)c1	[NH]C(=O)c1cccc(F)c1 + [CH2]C1CC1	92.3
hydroxy	O=C(NCC1CC1)c1cccc(O)c1	[NH]C(=O)c1cccc(O)c1 + [CH2]C1CC1	92.4
ethynyl	C#Cc1cccc(C(=O)NCC2CC2)c1	C#Cc1cccc(C([NH])=O)c1 + [CH2]C1CC1	92.4
carboxy	O=C(O)c1cccc(C(=O)NCC2CC2)c1	[NH]C(=O)c1cccc(C(=O)O)c1 + [CH2]C1CC1	92.9
cyano	N#Cc1cccc(C(=O)NCC2CC2)c1	N#Cc1cccc(C([NH])=O)c1 + [CH2]C1CC1	92.9
nitro	O=C(NCC1CC1)c1cccc([N+](=O)[O-])c1	[NH]C(=O)c1cccc([N+](=O)[O-])c1 + [CH2]C1CC1	93.3